## Bonds broken and formed (computed, isolated molecules, 298.15 K, bond dissociation enthalpies in kJ/mol, from a machine-learned potential, ±2 kJ/mol)

CC(=O)Oc1cccc(OCBr)c1 + Br → BrCBr + CC(=O)Oc1cccc(O)c1
Broken: C-O in CC(=O)Oc1cccc(OCBr)c1 279, Br-H in Br 365
Formed: C-Br in BrCBr 274, O-H in CC(=O)Oc1cccc(O)c1 367
ΔH = 644 - 641 = 3 kJ/mol